**Isomers (computed, isolated molecules, 298.15 K)**

C7H8OS (±0.4 kcal/mol)

isomer: enthalpy above the lowest of these (kcal/mol)
- C#CC1=C[C@@H]([S@](C)=O)C1: 69.6
- C#C/C=C/C=C/[S@@](C)=O: 60.0
- Sc1cocc1C1CC1: 17.9
- CS/C=C\c1ccco1: 7.0
- C=Cc1cscc1CO: 1.1
- C=Cc1ccc(CO)s1: 0.0

C17H19N3OS (±0.3 kcal/mol)

- O=C(N[C@@H]1CCC[C@H]2NSC[C@H]21)c1ccc2cnccc2c1: 5.4
- O=C(N[C@@H]1CCC[C@H]2NSC[C@@H]21)c1ccc2cnccc2c1: 0.7
- O=C(N[C@@H]1CCC[C@@H]2NSC[C@@H]21)c1ccc2cnccc2c1: 0.6
- O=C(N[C@@H]1CCC[C@@H]2NSC[C@H]21)c1ccc2cnccc2c1: 0.0

C18H15N3O (±0.9 kcal/mol)

- O=C(Cc1cnn[nH]1)c1ccc(/C=C/c2ccccc2)cc1: 45.2
- O=C(Nc1cccc2cnccc12)c1cccc2c1NCC2: 0.0